**Computed geometry (isolated molecules, Å, at the energy minimum)**

33
C12H17ClO2S
C -1.6448 0.4064 0.1854
C -1.2350 -1.4216 -3.2011
H 3.3195 -0.8624 0.0317
H -0.9722 -1.5741 1.8908
O 2.8067 1.1294 -1.8481
Cl -1.1435 -3.0744 -2.5179
H 0.4039 1.5958 -0.7048
C 0.5848 1.7949 2.9457
C -0.5337 -0.6277 2.1837
C -1.7961 -0.4571 -2.1751
S 1.9094 0.0544 -1.5369
C -0.2510 1.7280 1.8335
H -2.4993 -0.2447 0.3775
H -2.7353 -0.8651 -1.7985
H 1.5110 0.6962 4.5407
H -1.8815 -1.4886 -4.0705
H -0.4431 -1.1371 -0.6789
H 0.4954 -1.4610 3.8689
H -2.0413 1.3867 -0.0908
C 2.2886 -0.5197 0.0884
H -0.2237 -1.1688 -3.5066
H 1.6307 -1.3421 0.3512
C 0.2952 -0.5661 3.2966
O 1.8377 -1.0872 -2.4061
H 2.1948 0.3010 0.7958
H 1.0124 2.7431 3.2395
C -0.8109 0.5163 1.4314
C -0.8573 -0.1777 -1.0004
H -2.0362 0.4841 -2.6794
C 0.8643 0.6467 3.6765
C 0.2867 0.7673 -1.4025
H -0.4729 2.6299 1.2766
H 0.1365 1.1952 -2.3962
SMILES: CS(=O)(=O)C[C@H](CCCl)Cc1ccccc1

25
C6H10F3NO4S
H -2.1960 0.0957 1.5146
F 1.9752 -1.8623 -3.7572
C 0.4288 -0.7003 -0.6133
H -0.1169 2.0690 3.2252
O 0.3779 2.2213 0.4808
H -0.8235 3.6089 2.6629
H -1.4385 0.2642 -1.0005
C -0.9475 2.5290 2.6975
S -0.9335 1.9941 1.0180
C 0.5271 -1.2514 -2.0225
H -0.4709 -0.1592 1.8621
H -1.5849 -1.3316 -0.2792
C -1.1845 0.2348 1.1380
F 2.7121 -2.0957 -1.7438
O 1.6709 -1.3288 1.2602
O 0.4923 -2.8617 0.2783
C -1.0208 -0.3998 -0.2423
O -2.0750 2.5499 0.3515
F 2.5142 -0.1288 -2.5953
H 1.0598 0.1707 -0.4630
H -1.9031 2.2745 3.1474
N 0.9235 -1.7244 0.3806
H -0.0125 -0.5890 -2.6970
C 1.9431 -1.3359 -2.5305
H 0.0829 -2.2433 -2.0724
SMILES: CS(=O)(=O)CC[C@H](CC(F)(F)F)[N+](=O)[O-]

28
C6H15NO4S2
H 1.1409 0.3890 0.8446
H 0.7528 -3.2484 -1.0995
H 1.6064 -1.0370 -0.9594
C -0.4103 0.2674 3.3133
O -0.7301 -2.1381 2.3654
O 1.5599 -1.3689 2.9310
H 2.0284 -1.9104 0.5046
S 0.1343 1.8504 -1.5300
H -1.8268 0.6017 -1.6717
H -0.3914 -0.4152 -1.9326
H 0.4096 3.2081 -3.3773
C -0.8238 0.3692 -1.3140
H -0.1164 -3.0685 0.2645
H -1.4184 0.4847 2.9759
S 0.2568 -1.0902 2.3995
H -1.2898 0.7978 0.7239
C 0.4668 -0.4618 0.7342
H -1.2384 2.5246 -3.3286
C -0.8826 -0.0376 0.1547
H 0.2448 1.1273 3.2020
O -0.4189 2.8602 -0.6719
O 1.5288 1.5198 -1.4200
H -1.5750 -0.8737 0.2310
C -0.1808 2.3113 -3.2045
C 1.1879 -1.5365 -0.0860
N 0.2586 -2.5713 -0.5348
H 0.1482 1.5119 -3.8627
H -0.4213 -0.0657 4.3485
SMILES: CS(=O)(=O)CC[C@H](CN)S(C)(=O)=O

27
C6H14O5S2
H -1.6664 1.7537 3.5010
H -0.2316 -1.6594 2.5373
H -1.1861 -2.3307 0.4097
C 0.2640 2.0705 -2.1033
H -1.3477 0.1010 4.0933
H 0.0163 1.1752 3.6224
S 1.2947 0.6951 -2.4956
H 0.2946 2.7084 -2.9837
C -0.0997 -1.0960 -0.9275
H 0.5421 -2.6418 0.3862
H -0.9292 -0.3856 -1.0011
C -0.2091 -1.8505 0.3918
H 2.0513 -1.0368 -1.1724
H -0.0969 -1.6504 -2.7764
O 2.6404 1.1651 -2.6359
C 1.2207 -0.3392 -1.0525
H -0.7481 1.7295 -1.9091
C -1.0126 0.8880 3.4242
C -0.0253 -1.0354 1.6678
H 1.4105 0.3227 -0.2092
H 0.6686 2.5828 -1.2361
O -2.4842 -0.1587 1.5506
O 0.6762 -0.0219 -3.5840
S -1.1549 0.3363 1.7540
O -0.2123 -2.0882 -1.9229
O -0.6514 1.3845 0.9047
H 0.9766 -0.6183 1.7668
SMILES: CS(=O)(=O)CC[C@H](O)CS(C)(=O)=O

30
C9H16O4S
S -1.3414 0.8722 -0.0148
C 0.9061 -0.1992 -2.0244
O -2.4574 -0.7421 2.8947
C -3.4218 -2.5275 1.6083
C 2.5331 1.3815 -2.6258
H 0.1172 0.4601 -2.3802
O 2.0407 0.5999 -1.6462
O 2.0899 1.3985 -3.7444
H 4.4942 1.5471 -1.8140
H 4.0288 2.8550 -2.9269
C 0.4850 -0.9855 -0.8055
H 1.1945 -0.8612 -2.8393
H -2.1473 2.7307 1.1796
H 1.3004 -1.6504 -0.5110
H -3.7404 -2.2046 0.6182
C 0.1164 -0.1239 0.4002
H -0.2951 -0.3719 2.5191
H -3.0562 -3.5476 1.5289
H 3.3776 2.7905 -1.2698
H -4.2590 -2.4690 2.2947
O -1.1737 -1.8935 1.4367
H -0.3623 -1.6180 -1.0762
H 0.9401 0.5627 0.6108
C -1.3750 1.9956 1.3919
H 0.7931 -1.5875 1.8174
C -0.0934 -0.9782 1.6404
C -2.3313 -1.6118 2.0720
C 3.6864 2.2032 -2.1317
H -1.6296 1.4671 2.3070
H -0.4196 2.5079 1.4903
SMILES: CS[C@H](CCOC(C)=O)COC(C)=O

26
C7H13NO4S
H 1.9370 2.0264 -1.1067
H -0.0917 -1.1785 1.9964
H 0.4881 2.4830 0.9391
C -3.0797 -1.4513 -0.6117
H -2.9789 -0.7456 -1.4359
H -3.2734 -2.4413 -1.0091
O -1.6951 -0.3819 0.9554
O -0.9190 -2.2860 0.0443
C -0.4248 -0.2212 1.6036
H -3.8961 -1.1190 0.0230
N 0.3733 1.2985 -2.2612
S 2.2366 0.3921 1.3826
H 2.8139 -1.5088 0.0212
H -0.8823 1.8061 0.0638
H 3.7154 -1.4408 1.5480
C -1.7893 -1.4593 0.1451
H 0.6470 -0.3203 -0.2314
C 0.8587 2.1505 -1.1214
H 0.6119 3.1695 -1.4124
H 2.0393 -2.0131 1.5403
C 0.1990 1.7544 0.1779
O -0.7844 0.9066 -2.2319
O 1.1668 1.0728 -3.1587
H -0.6018 0.4716 2.4230
C 2.7386 -1.3144 1.0882
C 0.5908 0.3499 0.6284
SMILES: CS[C@H](CC[N+](=O)[O-])COC(C)=O